Isomers of C11H11F3O, computed (isolated molecules, 298.15 K, ±1 kJ/mol):

isomer                        enthalpy above the lowest of these (kJ/mol)
CO/C(C)=C\c1ccc(C(F)(F)F)cc1  7.7
CO/C(C)=C/c1ccc(C(F)(F)F)cc1  0.0